**Electron affinities of radicals (computed, isolated molecules, 298.15 K, ±2 kJ/mol)**

radical	anion	electron affinity (kJ/mol)
[C]#CCC(=S)OCC#CC	[C-]#CCC(=S)OCC#CC	312.9